**Isomers of C8H7F3N2O2, computed (gas phase, 298.15 K, from a machine-learned potential, ±0.2 kcal/mol)**

isomer                      enthalpy above the lowest of these (kcal/mol)
O/N=C(/Cc1ccncc1)OC(F)(F)F  1.1
O/N=C(\Cc1ccncc1)OC(F)(F)F  0.0